# Calculated reaction enthalpies from bond strengths (isolated molecules, 298.15 K, bond dissociation enthalpies in kJ/mol, from a machine-learned potential, ±2 kJ/mol)

CC(=O)OCC(=O)OCS(C)(=O)=O + OO -> CC(=O)OCC(=O)O + CS(=O)(=O)COO; broken C-O in CC(=O)OCC(=O)OCS(C)(=O)=O 426.0, O-O in OO 209.5; formed C-O in CC(=O)OCC(=O)O 457.0, O-O in CS(=O)(=O)COO 197.9; ΔH 635.5 - 654.9 = -19.4 kJ/mol

CC(C)(C)c1nccs1 + Cl -> CC(C)(C)Cl + c1cscn1; broken C-C in CC(C)(C)c1nccs1 423.5, Cl-H in Cl 431.1; formed C-Cl in CC(C)(C)Cl 357.3, C-H in c1cscn1 467.2; ΔH 854.6 - 824.5 = 30.1 kJ/mol